**Vibrations of COC(=O)CNCNC(C)=O, C6H12N2O3 (computed, isolated molecules, harmonic)**

Frequencies (harmonic, cm-1): 22, 32, 38, 69, 92, 130, 157, 173, 224, 254, 331, 353, 396, 445, 510, 560, 604, 623, 634, 682, 776, 879, 906, 984, 995, 1007, 1046, 1057, 1095, 1153, 1185, 1198, 1218, 1252, 1273, 1292, 1356, 1395, 1400, 1417, 1467, 1476, 1480, 1490, 1497, 1499, 1508, 1531, 1557, 1746, 1784, 3051, 3053, 3066, 3087, 3113, 3129, 3147, 3148, 3160, 3184, 3537, 3629
Zero-point energy: 505.7 kJ/mol
Entropy at 298.15 K (vibrations below 60 cm^-1 counted as 60): 471.0 J/(mol K)
Rotational constants (GHz): 1.374, 0.918, 0.690